Calculated enthalpies of isomers (isolated molecules, 298.15 K)

C7H10O6S (±1 kJ/mol):

{"isomer": "CS(=O)(=O)/C(O)=C\\C(=O)CCC(=O)O", "enthalpy_above_the_lowest_of_these_kj_per_mol": 30.0}
{"isomer": "CS(=O)(=O)/C(O)=C/C(=O)CCC(=O)O", "enthalpy_above_the_lowest_of_these_kj_per_mol": 0.0}

C10H13Cl (±0.9 kJ/mol):

{"isomer": "C=C(C)/C=C/C=C\\C=C/CCl", "enthalpy_above_the_lowest_of_these_kj_per_mol": 12.8}
{"isomer": "C=C(C)/C=C/C=C\\C=C\\CCl", "enthalpy_above_the_lowest_of_these_kj_per_mol": 6.2}
{"isomer": "C=C(C)/C=C/C=C/C=C\\CCl", "enthalpy_above_the_lowest_of_these_kj_per_mol": 5.8}
{"isomer": "C=C(C)/C=C/C=C/C=C/CCl", "enthalpy_above_the_lowest_of_these_kj_per_mol": 0.0}

C18H28S (±1.2 kJ/mol):

{"isomer": "C=C[C@]1(CS[C@]23CCCC[C@@H]2C3)CCC[C@H]2CC[C@@H]21", "enthalpy_above_the_lowest_of_these_kj_per_mol": 152.9}
{"isomer": "C=C[C@]1(CS[C@]23CCCC[C@H]2C3)CCC[C@H]2CC[C@H]21", "enthalpy_above_the_lowest_of_these_kj_per_mol": 0.0}

C10H9FO3 (±1 kJ/mol):

{"isomer": "O=C(O)CO/C=C/c1ccc(F)cc1", "enthalpy_above_the_lowest_of_these_kj_per_mol": 1.3}
{"isomer": "O=C(O)CO/C=C\\c1ccc(F)cc1", "enthalpy_above_the_lowest_of_these_kj_per_mol": 0.0}

C13H16ClNO (±1.1 kJ/mol):

{"isomer": "C=CCC/C(=N/Cc1ccc(Cl)cc1)OC", "enthalpy_above_the_lowest_of_these_kj_per_mol": 17.9}
{"isomer": "C=CCC/C(=N\\Cc1ccc(Cl)cc1)OC", "enthalpy_above_the_lowest_of_these_kj_per_mol": 0.0}

C8H17BrO (±1.9 kJ/mol):

{"isomer": "CC(C)(C)C[C@H](Br)CCO", "enthalpy_above_the_lowest_of_these_kj_per_mol": 2.6}
{"isomer": "CC(C)(C)[C@H](Br)CCCO", "enthalpy_above_the_lowest_of_these_kj_per_mol": 0.0}